Dissociation curves (calculated, isolated molecules, molecules kept rigid in the shapes that they have in contact, zero with the same shapes far apart, machine-learned potential, ±0.1 kcal/mol)

O/N=C/C(F)F and benzonitrile (N#Cc1ccccc1), H···N

distance (Å): interaction energy (kcal/mol)
1.50: -2.5
1.70: -6.8
1.90: -7.7
2.10: -7.2
2.30: -6.3
2.60: -4.8
2.90: -3.7
3.40: -2.4
3.90: -1.6
4.90: -0.8
5.90: -0.5
7.90: -0.2

N#C[C@@H](O)C[SiH3] and fluorobenzene (Fc1ccccc1), C···C

2.96: -3.7
3.16: -6.1
3.36: -6.7
3.56: -6.4
3.76: -5.7
4.06: -4.5
4.36: -3.4
4.86: -2.1
5.36: -1.4
6.36: -0.6
7.36: -0.3
9.36: -0.1

N-methylacetamide (CNC(C)=O) and butane (CCCC), C···C

3.18: -1.5
3.38: -3.4
3.58: -3.9
3.78: -3.6
3.98: -3.1
4.28: -2.3
4.58: -1.7
5.08: -0.9
5.58: -0.5
6.58: -0.2
7.58: -0.1
9.58: 0.0

C[C@@H](F)Br and acetonitrile (CC#N), Br···C

3.18: -2.8
3.38: -4.5
3.58: -4.9
3.78: -4.7
3.98: -4.2
4.28: -3.4
4.58: -2.7
5.08: -1.8
5.58: -1.2
6.58: -0.6
7.58: -0.3
9.58: -0.1

CC(=O)CCS and acetamide (CC(N)=O), O···H

1.56: -2.8
1.76: -7.3
1.96: -8.3
2.16: -7.8
2.36: -6.8
2.66: -5.2
2.96: -3.9
3.46: -2.4
3.96: -1.6
4.96: -0.8
5.96: -0.4
7.96: -0.2

C#CC(=O)C=O and hydrogen fluoride (F), O···H

1.43: -2.5
1.63: -6.6
1.83: -7.4
2.03: -7.0
2.23: -6.2
2.53: -4.9
2.83: -3.9
3.33: -2.5
3.83: -1.5
4.83: -0.4
5.83: 0.0
7.83: 0.1